# Isomers (calculated, gas phase, 298.15 K)

## C8H13NO3S (±2 kJ/mol)

| isomer | enthalpy above the lowest of these (kJ/mol) |
| --- | --- |
| CC(C)(C)CS(=O)(=O)c1ncco1 | 0.0 |
| COC(=O)C[C@H]1CC[C@H](/C=N/O)S1 | 18.6 |
| C=C(CO/C=C\NC(C)=O)[S@](C)=O | 69.3 |
| C=C[C@H](N/C=C\OC(C)=O)[S@@](C)=O | 69.3 |

## C15H14N6O2S (±4 kJ/mol)

| isomer | enthalpy above the lowest of these (kJ/mol) |
| --- | --- |
| O=S(=O)(Nc1cnnc2c3c(ccc12)CCCN3)c1cnccn1 | 0.0 |
| CN(C)c1cc(S(=O)(=O)CC#Cc2cc3ncncc3[nH]2)ncn1 | 86.7 |
| NS(=O)(=O)c1cc2ccc3c(c2cc1NCc1nccnn1)NC3 | 96.7 |
| CN(c1cnccn1)c1cnsc1CC(=O)c1ccncc1NO | 112.1 |

## C6H11NO3S (±0.9 kJ/mol)

| isomer | enthalpy above the lowest of these (kJ/mol) |
| --- | --- |
| CC(=O)CC[C@H](N=O)[S@@](C)=O | 0.0 |
| CC(=O)CC[C@H](N=O)[S@](C)=O | 0.6 |

## C3H7BO3S (±1.5 kJ/mol)

| isomer | enthalpy above the lowest of these (kJ/mol) |
| --- | --- |
| CSC(=O)CB(O)O | 0.0 |
| CC(=O)SCB(O)O | 2.8 |
| O=C(CS)CB(O)O | 29.7 |
| O=C[C@H](CS)B(O)O | 62.9 |
| O=C[C@H](S)CB(O)O | 64.6 |
| CSCC(=O)B(O)O | 73.9 |
| CC(=S)OCB(O)O | 77.9 |
| OB(O)/C=C\[C@H](O)S | 104.3 |
| OCCC(=S)B(O)O | 105.9 |
| CS[C@H]1O[C@H]1B(O)O | 164.7 |
| C[S@](=O)CBC(=O)O | 433.4 |
| CS(=O)(=O)BCC=O | 470.5 |

## C5H8Br2 (±0.7 kJ/mol)

| isomer | enthalpy above the lowest of these (kJ/mol) |
| --- | --- |
| Br[C@H]1CC[C@H](Br)C1 | 0.0 |
| Br[C@H]1CC[C@@H](Br)C1 | 5.2 |

## C14H26ClNO (±1.1 kJ/mol)

| isomer | enthalpy above the lowest of these (kJ/mol) |
| --- | --- |
| CCO[C@]12CCC[C@H]1CCC[C@@H](N(C)C)[C@H]2Cl | 0.0 |
| CCO[C@]12CCC[C@@H]1CCC[C@H](N(C)C)[C@H]2Cl | 5.1 |
| CCO[C@]12CCC[C@H]1CCC[C@H](N(C)C)[C@@H]2Cl | 10.5 |
| CCO[C@]12CCC[C@H]1CCC[C@@H](N(C)C)[C@@H]2Cl | 12.2 |

## C18H22N6 (±1.4 kJ/mol)

| isomer | enthalpy above the lowest of these (kJ/mol) |
| --- | --- |
| C[C@H](c1cccnc1NN)[C@H]1CCCc2c(ccc3nn[nH]c23)C1 | 0.0 |
| C[C@H](c1cccnc1NN)[C@@H]1CCCc2c(ccc3nn[nH]c23)C1 | 2.8 |

## C6H11F3OSi (±0.9 kJ/mol)

| isomer | enthalpy above the lowest of these (kJ/mol) |
| --- | --- |
| C[Si](C)(C)O/C=C/C(F)(F)F | 0.0 |
| C[Si](C)(C)O/C=C\C(F)(F)F | 8.3 |